# Bond lengths and angles (computed, gas phase, atoms numbered as in the SMILES, hydrogens last)

## O=S(=O)(Nc1ncno1)c1nc(CCO)no1

bond,length (Å)
O1=S2,1.417
S2=O3,1.409
S2-N4,1.652
N4-C5,1.379
C5:N6,1.291
N6:C7,1.374
C7:N8,1.299
N8:O9,1.419
S2-C10,1.778
C10:N11,1.289
N11:C12,1.381
C12-C13,1.486
C13-C14,1.529
C14-O15,1.414
C12:N16,1.305
N16:O17,1.404
O9:C5,1.328
O17:C10,1.324

angle,value (degrees)
O1-S2-O3,123.3
O1-S2-N4,104.6
O1-S2-C10,108.7
O3-S2-N4,110.3
O3-S2-C10,107.2
N4-S2-C10,100.4
S2-N4-C5,120.9
N4-C5-N6,128.1
N4-C5-O9,116.0
N6-C5-O9,115.8
C5-N6-C7,100.5
N6-C7-N8,116.0
C7-N8-O9,102.7
N8-O9-C5,105.0

## C[P@](CS(C)(=O)=O)c1cnc(F)c2nnncc12

bond,length (Å)
C1-P2,1.829
P2-C3,1.864
C3-S4,1.780
S4-C5,1.767
S4=O6,1.434
S4=O7,1.435
P2-C8,1.826
C8:C9,1.374
C9:N10,1.364
N10:C11,1.287
C11-F12,1.317
C11:C13,1.423
C13:N14,1.361
N14:N15,1.288
N15:N16,1.368
N16:C17,1.309
C17:C18,1.412
C18:C8,1.423
C18:C13,1.392

angle,value (degrees)
C1-P2-C3,101.0
C1-P2-C8,102.6
C3-P2-C8,101.7
P2-C3-S4,116.9
C3-S4-C5,103.6
C3-S4-O6,107.8
C3-S4-O7,108.6
C5-S4-O6,107.7
C5-S4-O7,108.0
O6-S4-O7,119.9
P2-C8-C9,124.0
P2-C8-C18,119.7
C9-C8-C18,116.2
C8-C9-N10,124.7